Computed conformers (gas phase, atoms numbered as in the SMILES, hydrogens last, machine-learned potential, ±0.4 kJ/mol):

**CO/C=C/[C@@H]1C[C@H]1COC**

conformer,shape,energy above the lowest (kJ/mol)
1,C1-O2-C3-C4 0°; C3-C4-C5-C6 -30°; C6-C7-C8-O9 150°; C7-C8-O9-C10 178°,0.0
2,C1-O2-C3-C4 -1°; C3-C4-C5-C6 107°; C6-C7-C8-O9 154°; C7-C8-O9-C10 179°,0.6
3,C1-O2-C3-C4 0°; C3-C4-C5-C6 -31°; C6-C7-C8-O9 -82°; C7-C8-O9-C10 -179°,1.6
4,C1-O2-C3-C4 -1°; C3-C4-C5-C6 101°; C6-C7-C8-O9 -82°; C7-C8-O9-C10 -179°,2.2
5,C1-O2-C3-C4 0°; C3-C4-C5-C6 -28°; C6-C7-C8-O9 33°; C7-C8-O9-C10 177°,2.6

**CO/C=C\[C@@H]1C[C@@H]1COC**

conformer,shape,energy above the lowest (kJ/mol)
1,C1-O2-C3-C4 169°; C3-C4-C5-C6 -163°; C6-C7-C8-O9 -169°; C7-C8-O9-C10 70°,0.0
2,C1-O2-C3-C4 175°; C3-C4-C5-C6 -48°; C6-C7-C8-O9 -151°; C7-C8-O9-C10 179°,2.4
3,C1-O2-C3-C4 -147°; C3-C4-C5-C6 159°; C6-C7-C8-O9 -155°; C7-C8-O9-C10 -179°,3.3
4,C1-O2-C3-C4 -163°; C3-C4-C5-C6 -140°; C6-C7-C8-O9 -142°; C7-C8-O9-C10 -63°,4.5
5,C1-O2-C3-C4 178°; C3-C4-C5-C6 147°; C6-C7-C8-O9 85°; C7-C8-O9-C10 177°,5.1

**CO/C=C\[C@@H]1C[C@H]1COC**

conformer,shape,energy above the lowest (kJ/mol)
1,C1-O2-C3-C4 -168°; C3-C4-C5-C6 -152°; C6-C7-C8-O9 161°; C7-C8-O9-C10 -66°,0.0
2,C1-O2-C3-C4 -168°; C3-C4-C5-C6 -143°; C6-C7-C8-O9 155°; C7-C8-O9-C10 180°,2.1
3,C1-O2-C3-C4 -178°; C3-C4-C5-C6 -144°; C6-C7-C8-O9 154°; C7-C8-O9-C10 -180°,2.2
4,C1-O2-C3-C4 -166°; C3-C4-C5-C6 -144°; C6-C7-C8-O9 141°; C7-C8-O9-C10 63°,4.7

**CO/C=C/[C@@H]1C[C@H]1N**

conformer,shape,energy above the lowest (kJ/mol)
1,C1-O2-C3-C4 1°; C3-C4-C5-C6 -28°; C6-C7-N8-H18 157°,0.0
2,C1-O2-C3-C4 0°; C3-C4-C5-C6 104°; C6-C7-N8-H18 156°,2.1
3,C1-O2-C3-C4 1°; C3-C4-C5-C6 -25°; C6-C7-N8-H18 143°,7.5
4,C1-O2-C3-C4 166°; C3-C4-C5-C6 -23°; C6-C7-N8-H18 157°,8.9
5,C1-O2-C3-C4 -1°; C3-C4-C5-C6 104°; C6-C7-N8-H18 48°,9.6

**CO/C=C\[C@@H]1C[C@@H]1N**

conformer,shape,energy above the lowest (kJ/mol)
1,C1-O2-C3-C4 -173°; C3-C4-C5-C6 -141°; C6-C7-N8-H18 -155°,0.0
2,C1-O2-C3-C4 166°; C3-C4-C5-C6 -144°; C6-C7-N8-H18 -155°,0.1
3,C1-O2-C3-C4 -159°; C3-C4-C5-C6 14°; C6-C7-N8-H18 -27°,6.2

**CO/C=C\[C@@H]1C[C@H]1N**

conformer,shape,energy above the lowest (kJ/mol)
1,C1-O2-C3-C4 -164°; C3-C4-C5-C6 33°; C6-C7-N8-H18 -84°,0.0
2,C1-O2-C3-C4 -171°; C3-C4-C5-C6 -146°; C6-C7-N8-H18 141°,1.5
3,C1-O2-C3-C4 -176°; C3-C4-C5-C6 -40°; C6-C7-N8-H18 -85°,1.6
4,C1-O2-C3-C4 -169°; C3-C4-C5-C6 -142°; C6-C7-N8-H18 55°,3.6
5,C1-O2-C3-C4 4°; C3-C4-C5-C6 -141°; C6-C7-N8-H18 -82°,5.9